**Tautomers (calculated, gas phase, 298.15 K, ±0.4 to 1 kcal/mol)**

| tautomer A | tautomer B | ΔH (A to B) (kcal/mol) | ΔG (A to B) (kcal/mol) |
| --- | --- | --- | --- |
| COC(O)=CC(C)(C)CO | COC(=O)CC(C)(C)CO | -27.3 | -27.7 |
| CCOc1ncc(C=CC(O)=Nc2ccc3nsnc3c2)cc1O | CCOc1ncc(C=CC(=O)Nc2ccc3nsnc3c2)cc1O | -9.8 | -10.2 |
| CCOc1ncc(C=CC(=O)N=c2ccc3ns[nH]c-3c2)cc1O | CCOc1ncc(C=CC(=O)Nc2ccc3nsnc3c2)cc1O | -35.6 | -34.8 |
| C=CC=C(O)CCO | C=CCC(=O)CCO | -5.6 | -6.1 |
| CC=CC(=O)CCO | C=CCC(=O)CCO | 4.6 | 4.4 |
| CC=CC(O)=CCO | C=CCC(=O)CCO | -4.4 | -4.8 |
| C=CCC(O)=CCO | C=CCC(=O)CCO | -9.9 | -10.2 |
| N#CCC(=O)C(O)=CC(F)F | N#CCC(=O)C(=O)CC(F)F | -4.0 | -4.4 |
| N#CC=C(O)C(O)=CC(F)F | N#CCC(=O)C(=O)CC(F)F | -7.6 | -8.8 |
| N#CC=C(O)C(=O)CC(F)F | N#CCC(=O)C(=O)CC(F)F | 0.4 | -0.5 |
| CC(O)=NCCC(C)CN | CC(=O)NCCC(C)CN | -15.0 | -14.5 |
| C=C(O)NCCC(C)CN | CC(=O)NCCC(C)CN | -26.5 | -26.4 |
| COC(O)=COC(O)C(=N)C1CC1 | COC(=O)COC(=O)C(N)C1CC1 | -41.0 | -41.4 |
| COC(=O)COC(O)C(N)=C1CC1 | COC(=O)COC(=O)C(N)C1CC1 | -30.1 | -30.1 |
| COC(=O)COC(O)C(=N)C1CC1 | COC(=O)COC(=O)C(N)C1CC1 | -16.0 | -16.2 |
| COC(O)=COC(=O)C(N)C1CC1 | COC(=O)COC(=O)C(N)C1CC1 | -27.5 | -27.6 |
| NCc1cccc(C=CC=[N+]([O-])O)c1 | NCc1cccc(C=CC[N+](=O)[O-])c1 | -6.3 | -6.6 |
| C#Cc1cccc(CCN=C(C)O)c1 | C#Cc1cccc(CCNC(C)=O)c1 | -14.0 | -14.9 |
| C#Cc1cccc(CCNC(=C)O)c1 | C#Cc1cccc(CCNC(C)=O)c1 | -25.0 | -25.9 |
| NCN=C(O)C(N)C=O | NCNC(=O)C(N)C=O | -14.3 | -14.3 |
| N=C(C=O)C(O)NCN | NCNC(=O)C(N)C=O | -25.2 | -26.1 |
| NCNC(=O)C(N)=CO | NCNC(=O)C(N)C=O | 0.7 | 0.3 |
| NN=C(S)NCc1ccccc1 | NNC(=S)NCc1ccccc1 | -9.3 | -9.2 |
| NNC(S)=NCc1ccccc1 | NNC(=S)NCc1ccccc1 | -11.9 | -12.0 |
| COC(O)=C1CC(C2CC2)CCC1Cl | COC(=O)C1CC(C2CC2)CCC1Cl | -27.4 | -26.8 |
| C#CC=C(O)C(O)=CC#CC | C#CCC(=O)C(=O)CC#CC | 0.4 | -0.7 |
| C#CC=C(O)C(=O)CC#CC | C#CCC(=O)C(=O)CC#CC | 1.8 | 0.8 |
| C#CCC(=O)C(O)=CC#CC | C#CCC(=O)C(=O)CC#CC | 1.9 | 1.1 |